# Conformers of CO[C@@H]1CC[C@H](CO)[C@@H]1Cl, calculated (isolated molecules, atoms numbered as in the SMILES, hydrogens last, ±0.1 kcal/mol)

conformer,shape,relative energy (kcal/mol)
1,C1-O2-C3-C4 -177°; C5-C6-C7-O8 176°; C6-C7-O8-H22 170°,0.00
2,C1-O2-C3-C4 -79°; C5-C6-C7-O8 -49°; C6-C7-O8-H22 -42°; hydrogen bond O8-H···O2 1.91 Å,0.02
3,C1-O2-C3-C4 -177°; C5-C6-C7-O8 66°; C6-C7-O8-H22 -172°,0.90
4,C1-O2-C3-C4 -178°; C5-C6-C7-O8 178°; C6-C7-O8-H22 -71°,0.96
5,C1-O2-C3-C4 -177°; C5-C6-C7-O8 65°; C6-C7-O8-H22 -70°,1.14